**Computed conformers (gas phase, atoms numbered as in the SMILES, hydrogens last, machine-learned potential, ±0.004 eV)**

F\C=C/C=C/C=C/F

conformer  shape                                energy above the lowest (eV)
1          C2-C3-C4-C5 -180°; C4-C5-C6-C7 180°  0.000
2          C2-C3-C4-C5 -179°; C4-C5-C6-C7 36°   0.128
3          C2-C3-C4-C5 4°; C4-C5-C6-C7 39°      0.238

F/C=C/C=C/C=C/Oc1ccccc1

conformer  shape                                                                     energy above the lowest (eV)
1          C2-C3-C4-C5 -180°; C4-C5-C6-C7 180°; C6-C7-O8-C9 -155°; C7-O8-C9-C10 29°  0.000
2          C2-C3-C4-C5 180°; C4-C5-C6-C7 180°; C6-C7-O8-C9 -1°; C7-O8-C9-C10 -88°    0.025
3          C2-C3-C4-C5 -179°; C4-C5-C6-C7 34°; C6-C7-O8-C9 -150°; C7-O8-C9-C10 28°   0.122
4          C2-C3-C4-C5 179°; C4-C5-C6-C7 -32°; C6-C7-O8-C9 -154°; C7-O8-C9-C10 31°   0.147